Calculated tautomers (isolated molecules, 298.15 K, ±2 kJ/mol)

tautomer A,tautomer B,ΔH (A to B) (kJ/mol),ΔG (A to B) (kJ/mol)
CC(C)(C)C1CC=C(O)CC1,CC(C)(C)C1CCC(=O)CC1,-38.0,-39.1
CC(C)(C)C1CCCC=C1O,CC(C)(C)C1CCCCC1=O,-47.8,-48.8
CC(C)(C)C1=C(O)CCCC1,CC(C)(C)C1CCCCC1=O,-50.3,-49.2
CC(C)C1CC(C(C)(C)C)CC=C1O,CC(C)C1CC(C(C)(C)C)CCC1=O,-40.3,-40.7
CC(C)C1=C(O)CCC(C(C)(C)C)C1,CC(C)C1CC(C(C)(C)C)CCC1=O,-36.2,-36.1